## Enthalpies of homolysis (calculated, isolated molecules, 298.15 K, some bonds left out, machine-learned potential, ±2 kJ/mol)

### CSc1nc(S)cs1

bond,radicals formed,enthalpy of homolysis (kJ/mol)
C-H,CSc1nc(S)[c]s1 + [H] (hydrogen atom),499.7
C-H,[CH2]Sc1nc(S)cs1 + [H] (hydrogen atom),399.7
C-S,CSc1n[c]cs1 + [SH] (sulfanyl radical),373.6
S-H,CSc1nc([S])cs1 + [H] (hydrogen atom),328.6
C-S,[CH3] (methyl radical) + [S]c1nc(S)cs1,278.0

### Cc1csc(-c2ccccc2)n1

bond,radicals formed,enthalpy of homolysis (kJ/mol)
C-C,Cc1cs[c]n1 + [c]1ccccc1 (phenyl radical),498.8
C-H,Cc1[c]sc(-c2ccccc2)n1 + [H] (hydrogen atom),495.1
C-H,Cc1csc(-c2cc[c]cc2)n1 + [H] (hydrogen atom),472.8
C-H,Cc1csc(-c2c[c]ccc2)n1 + [H] (hydrogen atom),471.5
C-H,Cc1csc(-c2[c]cccc2)n1 + [H] (hydrogen atom),470.5
C-C,[CH3] (methyl radical) + [c]1csc(-c2ccccc2)n1,447.1
C-H,[CH2]c1csc(-c2ccccc2)n1 + [H] (hydrogen atom),378.8

### Cc1csc(C(=O)O)n1

bond,radicals formed,enthalpy of homolysis (kJ/mol)
C-H,Cc1[c]sc(C(=O)O)n1 + [H] (hydrogen atom),496.6
O-H,Cc1csc(C([O])=O)n1 + [H] (hydrogen atom),470.9
C-O,Cc1csc([C]=O)n1 + [OH] (hydroxyl radical),461.8
C-C,[CH3] (methyl radical) + O=C(O)c1n[c]cs1,452.9
C-C,Cc1cs[c]n1 + O=[C]O,436.7
C-H,[CH2]c1csc(C(=O)O)n1 + [H] (hydrogen atom),383.4

### Cc1csc(C(C)(C)C)n1

bond,radicals formed,enthalpy of homolysis (kJ/mol)
C-H,Cc1[c]sc(C(C)(C)C)n1 + [H] (hydrogen atom),494.7
C-C,[CH3] (methyl radical) + CC(C)(C)c1n[c]cs1,445.8
C-H,[CH2]C(C)(C)c1nc(C)cs1 + [H] (hydrogen atom),428.1
C-C,Cc1cs[c]n1 + C[C](C)C (tert-butyl radical),424.1
C-H,[CH2]c1csc(C(C)(C)C)n1 + [H] (hydrogen atom),378.4
C-C,C[C](C)c1nc(C)cs1 + [CH3] (methyl radical),307.2

### Cc1csc(C(F)(F)F)n1

bond,radicals formed,enthalpy of homolysis (kJ/mol)
C-H,Cc1[c]sc(C(F)(F)F)n1 + [H] (hydrogen atom),496.5
C-F,Cc1csc([C](F)F)n1 + [F] (fluorine atom),485.7
C-C,[CH3] (methyl radical) + FC(F)(F)c1n[c]cs1,449.4
C-C,Cc1cs[c]n1 + F[C](F)F,438.7
C-H,[CH2]c1csc(C(F)(F)F)n1 + [H] (hydrogen atom),380.2

### Cc1csc(C)n1

bond,radicals formed,enthalpy of homolysis (kJ/mol)
C-H,Cc1[c]sc(C)n1 + [H] (hydrogen atom),494.5
C-C,[CH3] (methyl radical) + Cc1n[c]cs1,446.8
C-C,Cc1cs[c]n1 + [CH3] (methyl radical),435.6
C-H,[CH2]c1csc(C)n1 + [H] (hydrogen atom),377.3
C-H,[CH2]c1nc(C)cs1 + [H] (hydrogen atom),371.0

### Cc1csc(CO)n1

bond,radicals formed,enthalpy of homolysis (kJ/mol)
C-H,Cc1[c]sc(CO)n1 + [H] (hydrogen atom),496.0
C-C,[CH3] (methyl radical) + OCc1n[c]cs1,450.3
O-H,Cc1csc(C[O])n1 + [H] (hydrogen atom),443.9
C-C,Cc1cs[c]n1 + [CH2]O,419.8
C-H,[CH2]c1csc(CO)n1 + [H] (hydrogen atom),378.1
C-O,[CH2]c1nc(C)cs1 + [OH] (hydroxyl radical),337.6
C-H,Cc1csc([CH]O)n1 + [H] (hydrogen atom),331.0

### Cc1csc(Cc2ccccc2)n1

bond,radicals formed,enthalpy of homolysis (kJ/mol)
C-H,Cc1[c]sc(Cc2ccccc2)n1 + [H] (hydrogen atom),494.3
C-H,Cc1csc(Cc2cc[c]cc2)n1 + [H] (hydrogen atom),472.3
C-H,Cc1csc(Cc2[c]cccc2)n1 + [H] (hydrogen atom),471.3
C-H,Cc1csc(Cc2c[c]ccc2)n1 + [H] (hydrogen atom),470.8
C-C,[CH3] (methyl radical) + [c]1csc(Cc2ccccc2)n1,445.6
C-C,Cc1cs[c]n1 + [CH2]c1ccccc1 (benzyl radical),382.8
C-H,[CH2]c1csc(Cc2ccccc2)n1 + [H] (hydrogen atom),377.8
C-C,[CH2]c1nc(C)cs1 + [c]1ccccc1 (phenyl radical),374.6
C-H,Cc1csc([CH]c2ccccc2)n1 + [H] (hydrogen atom),332.3